Enthalpies of isomers, computed (isolated molecules, 298.15 K)

C5H7BrOS (±0.008 eV):

| isomer | relative enthalpy (eV) |
| --- | --- |
| O=C1[C@H](S)CC[C@H]1Br | 0.000 |
| O=C1[C@@H](Br)CC[C@H]1S | 0.041 |

C6H11NO2S (±0.009 eV):

| isomer | relative enthalpy (eV) |
| --- | --- |
| C=C[C@H](NC(C)=O)[S@@](C)=O | 0.076 |
| C=C[C@H](NC(C)=O)[S@](C)=O | 0.000 |

C16H17NO (±0.03 eV):

| isomer | relative enthalpy (eV) |
| --- | --- |
| CCNC(=O)c1cccc(Cc2ccccc2)c1 | 0.068 |
| Cc1cccc(C(=O)NCCc2ccccc2)c1 | 0.004 |
| CC(=O)C[C@H](c1ccccc1)c1ccc(N)cc1 | 0.462 |
| NCCC(=O)c1cccc(Cc2ccccc2)c1 | 0.615 |
| CCc1cccc(C(=O)NCc2ccccc2)c1 | 0.100 |
| CCCNC(=O)c1cccc(-c2ccccc2)c1 | 0.002 |
| C[C@H](Cc1ccccc1)NC(=O)c1ccccc1 | 0.000 |
| CC[C@H](NC(=O)c1ccccc1)c1ccccc1 | 0.098 |
| Nc1ccc(-c2cccc(/C=C/CCO)c2)cc1 | 0.975 |
| CN(C)c1cccc(C(=O)Cc2ccccc2)c1 | 1.059 |
| CN(C)CC(=O)c1cccc(-c2ccccc2)c1 | 1.101 |
| NCc1cccc(C(=O)CCc2ccccc2)c1 | 0.678 |

C7H7ClS (±0.008 eV):

| isomer | relative enthalpy (eV) |
| --- | --- |
| ClC/C=C/c1cccs1 | 0.000 |
| ClC/C=C\c1cccs1 | 0.075 |